Bond dissociation enthalpies (computed, gas phase, 298.15 K, some bonds left out, ±2 kJ/mol)

**CC(C)c1c(CN)cccc1[N+](=O)[O-]**

bond	radicals formed	bond dissociation enthalpy (kJ/mol)
C-C	[CH3] + C[CH]c1c(CN)cccc1[N+](=O)[O-]	330.4
C-C	C[CH]C + NCc1[c]c([N+](=O)[O-])ccc1	406.3
C-C	CC(C)c1[c]cccc1[N+](=O)[O-] + [CH2]N	381.5
C-N	[CH2]c1cccc([N+](=O)[O-])c1C(C)C + [NH2]	308.9
C-H	[CH2]C(C)c1c(CN)cccc1[N+](=O)[O-] + [H]	421.1
C-H	C[C](C)c1c(CN)cccc1[N+](=O)[O-] + [H]	378.6
C-H	CC(C)c1c([CH]N)cccc1[N+](=O)[O-] + [H]	337.4
N-H	CC(C)c1c(C[NH])cccc1[N+](=O)[O-] + [H]	419.7
C-H	CC(C)c1c(CN)[c]ccc1[N+](=O)[O-] + [H]	471.4
C-H	CC(C)c1c(CN)c[c]cc1[N+](=O)[O-] + [H]	475.6
C-H	CC(C)c1c([N+](=O)[O-])[c]ccc1CN + [H]	480.8
C-N	CC(C)c1[c]cccc1CN + O=[N+][O-]	281.7

**C=CCC1CC1C=CC(F)F**

bond	radicals formed	bond dissociation enthalpy (kJ/mol)
C-C	[CH]=C + [CH2]C1CC1C=CC(F)F	413.8
C-C	[CH2]C=C + FC(F)C=CC1[CH]C1	358.4
C-C	C=CCC1[CH]C1 + [CH]=CC(F)F	474.9
C-C	[CH]=CC1CC1CC=C + F[CH]F	450.6
C-F	C=CCC1CC1C=C[CH]F + [F]	446.1
C-H	[CH]=CCC1CC1C=CC(F)F + [H]	470.7
C-H	C=[C]CC1CC1C=CC(F)F + [H]	456.6
C-H	C=C[CH]C1CC1C=CC(F)F + [H]	356.9
C-H	C=CC[C]1CC1C=CC(F)F + [H]	447.5
C-H	C=CCC1[CH]C1C=CC(F)F + [H]	463.3
C-H	C=CCC1C[C]1C=CC(F)F + [H]	405.6
C-H	C=CCC1CC1[C]=CC(F)F + [H]	453.3
C-H	C=CCC1CC1C=[C]C(F)F + [H]	477.9
C-H	C=CCC1CC1C=C[C](F)F + [H]	384.6

**O=[N+]([O-])c1ccc(C2CCC2[SiH3])cc1**

bond	radicals formed	bond dissociation enthalpy (kJ/mol)
C-C	O=[N+]([O-])c1cc[c]cc1 + [SiH3]C1[CH]CC1	433.0
C-Si	O=[N+]([O-])c1ccc(C2[CH]CC2)cc1 + [SiH3]	356.2
C-H	O=[N+]([O-])c1[c]cc(C2CCC2[SiH3])cc1 + [H]	482.9
C-H	O=[N+]([O-])c1c[c]c(C2CCC2[SiH3])cc1 + [H]	471.7
C-H	O=[N+]([O-])c1ccc([C]2CCC2[SiH3])cc1 + [H]	347.4
C-H	O=[N+]([O-])c1ccc(C2[CH]CC2[SiH3])cc1 + [H]	418.8
C-H	O=[N+]([O-])c1ccc(C2C[CH]C2[SiH3])cc1 + [H]	412.5
C-H	O=[N+]([O-])c1ccc(C2CC[C]2[SiH3])cc1 + [H]	398.2
Si-H	O=[N+]([O-])c1ccc(C2CCC2[SiH2])cc1 + [H]	384.6